Computed bonds broken and formed (isolated molecules, 298.15 K, bond dissociation enthalpies in kJ/mol, from a machine-learned potential, ±2 kJ/mol):

O=Cc1ccc(Cl)cc1 + chloromethane (CCl) → CC(=O)c1ccc(Cl)cc1 + hydrogen chloride (Cl); broken C-H in O=Cc1ccc(Cl)cc1 381.1, C-Cl in chloromethane (CCl) 349.7; formed C-C in CC(=O)c1ccc(Cl)cc1 356.6, H-Cl in hydrogen chloride (Cl) 431.1; ΔH 730.8 - 787.7 = -56.9 kJ/mol